Geometry (calculated, isolated molecules, Å, at the energy minimum):

24
C8H11NO4
C 0.446 1.721 -1.460
H -2.346 -1.990 2.311
H 1.889 2.133 0.030
C 1.760 1.413 -0.778
C -1.725 -1.101 2.373
O 0.295 2.289 -2.497
C 2.130 -0.226 1.039
O -0.572 1.230 -0.682
H 2.274 0.583 1.741
C 1.638 -1.092 -1.241
C -2.669 0.660 -0.699
N -1.857 1.497 -1.209
H 2.227 -1.237 1.412
H 2.313 -0.979 -2.090
H 0.618 -1.067 -1.629
H -0.699 -1.352 2.118
C -2.242 -0.466 0.198
H 2.532 1.596 -1.524
O -1.971 -1.562 -0.216
C 1.852 0.007 -0.244
O -2.210 -0.091 1.473
H 1.803 -2.068 -0.791
H -3.705 0.757 -0.995
H -1.781 -0.657 3.359
SMILES: C=C(C)CC(=O)O/N=C\C(=O)OC

29
C12H13NO3
C -1.646 2.165 0.451
H 1.393 -3.826 -0.369
C -3.131 4.473 0.956
O 0.636 -1.315 0.381
H 2.778 -2.778 -0.379
H -3.732 3.697 1.433
C -0.904 1.027 0.153
H -2.160 3.333 -2.684
C -0.598 0.698 -1.172
C 4.123 -4.490 1.092
C 0.177 -0.455 -1.622
H -0.845 1.312 -3.219
C -1.802 2.680 -1.901
O 1.190 -2.275 2.268
C -1.067 1.550 -2.187
C 1.299 -2.294 1.076
C 2.818 -4.251 1.185
H -2.225 4.642 1.540
C 2.093 -3.302 0.286
N 0.779 -1.414 -1.019
H 4.735 -3.982 0.357
H -3.703 5.392 0.898
H 4.614 -5.194 1.747
O -2.818 4.124 -0.381
H 0.293 -0.546 -2.697
H 2.226 -4.756 1.937
C -2.096 2.997 -0.573
H -1.862 2.388 1.484
H -0.567 0.400 0.960
SMILES: C=CCC(=O)O/N=C\c1ccc(OC)cc1

20
C5H9NO5
H -1.695 0.177 -1.170
C -0.627 0.354 -1.114
H 2.746 2.141 0.401
H 0.975 2.614 0.581
H -1.330 -2.852 1.093
O -0.921 0.858 1.117
N 0.030 -0.553 -2.093
O -0.634 -1.459 -2.566
H -0.382 1.370 -1.405
H -2.128 -1.276 1.278
C 1.735 1.846 0.642
H -1.872 -1.975 -0.346
O -0.158 -1.288 0.619
O 1.206 -0.329 -2.344
H -0.408 1.007 1.925
C -0.110 0.073 0.301
O 1.619 0.987 1.790
C 1.349 0.450 0.493
H 2.066 -0.277 0.140
C -1.459 -1.868 0.657
SMILES: CO[C@](O)(C[N+](=O)[O-])[C@H]1CO1

49
C15H26N6O2
H -3.361 -1.962 1.430
C -2.907 -1.064 1.846
C 2.283 -0.262 2.244
H 3.093 4.494 0.835
H 4.107 0.584 -0.442
H 2.568 0.394 3.065
H -1.982 -1.647 -0.420
H 1.981 3.812 -0.474
H 0.230 -1.474 -1.846
H -1.445 -3.189 -3.643
C -2.163 -0.897 -4.706
C 0.375 -0.634 0.663
C 2.143 1.177 0.307
C 1.250 0.443 1.338
C 2.607 3.637 0.392
C -2.398 0.062 -1.649
C -1.246 -0.131 -2.647
N -0.353 1.261 3.094
N -1.767 -2.468 -3.012
H -2.531 1.132 -1.465
N -1.449 -1.214 -3.608
H 3.627 -1.643 1.195
H -1.102 0.764 -3.248
H -0.232 -1.083 1.448
C -1.891 -0.553 -0.351
H 4.411 -0.195 1.781
H 2.833 -0.583 -0.745
C -0.038 -0.415 -1.744
H 1.560 1.469 -0.567
O -0.159 -0.012 3.669
H -4.256 -0.358 -1.443
H 1.858 -1.156 2.694
H 0.828 0.185 -2.017
C 3.217 0.129 -0.013
H 0.183 2.390 1.579
H -2.013 -1.354 2.404
C 3.493 -0.571 1.332
H -2.775 -2.532 -2.908
N -0.492 -0.112 -0.385
C 2.771 2.410 0.886
H -0.703 0.045 4.458
H 3.410 2.273 1.754
H 1.021 -1.429 0.268
H -2.318 0.768 1.123
H -3.618 -0.632 2.549
O -3.594 -0.512 -2.123
C 0.335 1.417 2.030
N -2.676 -0.110 0.770
N -2.716 -0.659 -5.700
SMILES: C=C[C@H]1CCC[C@]1(/C=N\O)CN1C[C@@H](N(N)C#N)[C@@H](O)[C@@H]1NC

49
C15H28NO3PS
C 2.062 0.791 0.145
C 2.084 3.064 0.869
C -2.483 -2.311 1.499
H -1.246 2.681 -2.143
H -4.186 0.143 0.697
H 0.331 2.555 -2.893
H 3.139 3.006 1.155
H -2.052 -4.329 0.717
H -2.147 -2.264 2.533
O 1.456 1.813 0.940
H 1.420 -0.404 -1.533
P 1.926 -0.743 1.190
S 2.058 3.824 -0.769
H 4.016 -1.348 0.037
H 3.129 1.018 0.032
O -0.331 -3.478 1.268
H -0.492 1.108 -0.353
H 1.549 3.700 1.572
H 3.204 -1.084 3.217
H 0.059 -2.604 1.402
H -0.327 -1.150 -0.212
H 2.562 0.559 3.126
H -3.529 -2.615 1.497
H 2.604 -2.157 -0.680
H -1.848 -0.214 1.354
C 0.273 3.712 -1.076
C 1.418 0.648 -1.246
H -0.001 4.639 -1.579
O -0.748 0.264 -2.234
C -0.039 1.133 -1.347
H 4.001 0.115 2.179
C -1.376 -1.342 -0.448
H -4.132 -1.277 -0.350
H -0.963 -3.231 -1.207
C 3.037 -0.236 2.554
H 3.251 -2.730 0.849
C 3.064 -1.837 0.253
C -1.808 -0.479 -1.646
H -2.153 -1.137 -2.442
C -1.637 -3.324 0.719
C -2.298 -0.990 0.732
H 2.021 1.175 -1.984
C -3.546 -0.440 0.034
H -3.701 0.603 -1.905
C -2.977 0.375 -1.125
H -0.224 3.708 -0.105
C -0.184 2.536 -1.930
N -1.645 -2.771 -0.617
H -2.590 1.324 -0.746
SMILES: CP(C)[C@H]1C[C@H](O[C@@H]2CC[C@H]3C[C@H](O)N[C@H]32)CCSCO1